Computed effects of one substituent (gas phase, 298.15 K, ±0.6 kcal/mol)

**Bond dissociation enthalpy**

| substituent | molecule | product | bond dissociation enthalpy (kcal/mol) |
| --- | --- | --- | --- |
| acetamido | CC(=O)NC(O)C(=O)CP(C)C | CC(=O)N[C](O)C(=O)CP(C)C + [H] | 74.5 |
| carboxy | CP(C)CC(=O)C(O)C(=O)O | CP(C)CC(=O)[C](O)C(=O)O + [H] | 77.3 |
| silyl | CP(C)CC(=O)C(O)[SiH3] | CP(C)CC(=O)[C](O)[SiH3] + [H] | 78.2 |
| isopropyl | CC(C)C(O)C(=O)CP(C)C | CC(C)[C](O)C(=O)CP(C)C + [H] | 78.7 |
| chloromethyl | CP(C)CC(=O)C(O)CCl | CP(C)CC(=O)[C](O)CCl + [H] | 79.3 |
| propargyl | C#CCC(O)C(=O)CP(C)C | C#CC[C](O)C(=O)CP(C)C + [H] | 80.2 |
| H | CP(C)CC(=O)CO | CP(C)CC(=O)[CH]O + [H] | 80.9 |

**Esterification with methanol with CO**

| substituent | molecule | product | reaction enthalpy (kcal/mol) |
| --- | --- | --- | --- |
| chloro | C=C(C)NC(Cl)C(=O)O | C=C(C)NC(Cl)C(=O)OC + O | -5.7 |
| allyl | C=CCC(NC(=C)C)C(=O)O | C=CCC(NC(=C)C)C(=O)OC + O | -5.7 |
| tert-butyl | C=C(C)NC(C(=O)O)C(C)(C)C | C=C(C)NC(C(=O)OC)C(C)(C)C + O | -5.5 |
| H | C=C(C)NCC(=O)O | C=C(C)NCC(=O)OC + O | -5.1 |
| 2-oxopropyl | C=C(C)NC(CC(C)=O)C(=O)O | C=C(C)NC(CC(C)=O)C(=O)OC + O | -4.4 |
| acetyl | C=C(C)NC(C(C)=O)C(=O)O | C=C(C)NC(C(C)=O)C(=O)OC + O | -3.6 |